**Reaction enthalpies from bond strengths (calculated, isolated molecules, 298.15 K, bond dissociation enthalpies in kJ/mol, machine-learned potential, ±2 kJ/mol)**

CCCCCSC + C (methane) -> CCC (propane) + CCCSC: ΔH 12 kJ/mol
  broken: C-C in CCCCCSC 370, C-H in C (methane) 438
  formed: C-C in CCC (propane) 372, C-H in CCCSC 424

COP(=O)(C=CCl)OC + Cl (hydrogen chloride) -> COP(=O)(C=CCl)OCCl + [H][H] (hydrogen): ΔH 71 kJ/mol
  broken: C-H in COP(=O)(C=CCl)OC 415, Cl-H in Cl (hydrogen chloride) 431
  formed: C-Cl in COP(=O)(C=CCl)OCCl 340, H-H in [H][H] (hydrogen) 435